# Conformers (calculated, gas phase, atoms numbered as in the SMILES, hydrogens last, machine-learned potential, ±0.4 kJ/mol)

## COC/C=C/C=C\C=C/c1ccc(C#N)cc1

{"conformer": "1", "shape": "C1-O2-C3-C4 -180°; O2-C3-C4-C5 0°; C4-C5-C6-C7 -179°; C6-C7-C8-C9 -173°; C8-C9-C10-C11 38°", "energy_above_the_lowest_kj_per_mol": 0.00}
{"conformer": "2", "shape": "C1-O2-C3-C4 69°; O2-C3-C4-C5 -123°; C4-C5-C6-C7 178°; C6-C7-C8-C9 173°; C8-C9-C10-C11 -39°", "energy_above_the_lowest_kj_per_mol": 1.70}
{"conformer": "3", "shape": "C1-O2-C3-C4 -81°; O2-C3-C4-C5 -10°; C4-C5-C6-C7 -179°; C6-C7-C8-C9 -174°; C8-C9-C10-C11 38°", "energy_above_the_lowest_kj_per_mol": 3.12}
{"conformer": "4", "shape": "C1-O2-C3-C4 77°; O2-C3-C4-C5 117°; C4-C5-C6-C7 -179°; C6-C7-C8-C9 -172°; C8-C9-C10-C11 38°", "energy_above_the_lowest_kj_per_mol": 7.72}
{"conformer": "5", "shape": "C1-O2-C3-C4 176°; O2-C3-C4-C5 128°; C4-C5-C6-C7 -170°; C6-C7-C8-C9 47°; C8-C9-C10-C11 34°", "energy_above_the_lowest_kj_per_mol": 11.27}

## C=Cc1cc(P(C)C)c(NS(=O)(=O)c2nnc[nH]2)[nH]1

{"conformer": "1", "shape": "C1-C2-C3-C4 180°; C4-C5-P6-C7 51°; C5-C9-N10-S11 114°; C9-N10-S11-O12 -176°; N10-S11-C14-N15 69°", "energy_above_the_lowest_kj_per_mol": 0.00}
{"conformer": "2", "shape": "C1-C2-C3-C4 -178°; C4-C5-P6-C7 59°; C5-C9-N10-S11 121°; C9-N10-S11-O12 -24°; N10-S11-C14-N15 -55°; hydrogen bond N19-H···N15 2.05 Å", "energy_above_the_lowest_kj_per_mol": 0.84}
{"conformer": "3", "shape": "C1-C2-C3-C4 -178°; C4-C5-P6-C7 57°; C5-C9-N10-S11 124°; C9-N10-S11-O12 -24°; N10-S11-C14-N15 -59°; hydrogen bond N19-H···N15 2.05 Å", "energy_above_the_lowest_kj_per_mol": 0.87}
{"conformer": "4", "shape": "C1-C2-C3-C4 0°; C4-C5-P6-C7 62°; C5-C9-N10-S11 120°; C9-N10-S11-O12 -171°; N10-S11-C14-N15 -58°", "energy_above_the_lowest_kj_per_mol": 3.04}

## C=C[C@@H](CF)C[C@H](C=C)c1ccc(F)cc1

{"conformer": "1", "shape": "C1-C2-C3-C4 111°; C2-C3-C4-F5 -179°; C2-C3-C6-C7 63°; C3-C6-C7-C8 -178°; C6-C7-C8-C9 -3°", "energy_above_the_lowest_kj_per_mol": 0.00}
{"conformer": "2", "shape": "C1-C2-C3-C4 120°; C2-C3-C4-F5 68°; C2-C3-C6-C7 180°; C3-C6-C7-C8 -58°; C6-C7-C8-C9 120°", "energy_above_the_lowest_kj_per_mol": 7.06}
{"conformer": "3", "shape": "C1-C2-C3-C4 -14°; C2-C3-C4-F5 -173°; C2-C3-C6-C7 58°; C3-C6-C7-C8 177°; C6-C7-C8-C9 113°", "energy_above_the_lowest_kj_per_mol": 8.31}
{"conformer": "4", "shape": "C1-C2-C3-C4 113°; C2-C3-C4-F5 -176°; C2-C3-C6-C7 165°; C3-C6-C7-C8 -62°; C6-C7-C8-C9 112°", "energy_above_the_lowest_kj_per_mol": 9.64}
{"conformer": "5", "shape": "C1-C2-C3-C4 -12°; C2-C3-C4-F5 73°; C2-C3-C6-C7 175°; C3-C6-C7-C8 -59°; C6-C7-C8-C9 120°", "energy_above_the_lowest_kj_per_mol": 9.91}

## CS[C@@H](B(O)O)[C@@](C)(CBr)[C@@]1(C)COc2nsnc21

{"conformer": "1", "shape": "C1-S2-C3-B4 129°; S2-C3-B4-O5 -123°; C3-B4-O5-H24 -179°; C3-B4-O6-H25 179°; S2-C3-C7-C8 -55°", "energy_above_the_lowest_kj_per_mol": 0.00}
{"conformer": "2", "shape": "C1-S2-C3-B4 88°; S2-C3-B4-O5 71°; C3-B4-O5-H24 -9°; C3-B4-O6-H25 173°; S2-C3-C7-C8 -64°", "energy_above_the_lowest_kj_per_mol": 3.31}
{"conformer": "3", "shape": "C1-S2-C3-B4 77°; S2-C3-B4-O5 37°; C3-B4-O5-H24 -2°; C3-B4-O6-H25 2°; S2-C3-C7-C8 -143°", "energy_above_the_lowest_kj_per_mol": 15.28}
{"conformer": "4", "shape": "C1-S2-C3-B4 62°; S2-C3-B4-O5 31°; C3-B4-O5-H24 174°; C3-B4-O6-H25 -174°; S2-C3-C7-C8 43°", "energy_above_the_lowest_kj_per_mol": 17.32}
{"conformer": "5", "shape": "C1-S2-C3-B4 59°; S2-C3-B4-O5 -143°; C3-B4-O5-H24 -180°; C3-B4-O6-H25 175°; S2-C3-C7-C8 163°", "energy_above_the_lowest_kj_per_mol": 20.90}